Calculated forces (±0.009 eV/Å), one bond to hydrogen stretched or pressed. Atoms in the order of the SMILES, hydrogens last

| molecule | bond | relaxed length (Å) | length (Å) | force on H, away from its neighbour (eV/Å) | energy above the relaxed shape (eV) |
| --- | --- | --- | --- | --- | --- |
| C#C[C@H]1NC(=O)[C@H]1C(=C)C | C9–H15 | 1.08 | 0.95 | 6.61 | 0.38 |
| COC[C@H]1N[C@H]1S | C1–H8 | 1.09 | 1.41 | -4.58 | 1.01 |
| CP(C)C(=N)Cc1cccs1 | C6–H19 | 1.10 | 1.31 | -3.88 | 0.52 |
| CCCN(C=O)CC1CCC1 | C2–H16 | 1.10 | 1.01 | 3.69 | 0.15 |